Torsional profiles of O=[N+]([O-])[C@@H](F)Cl (calculated, gas phase, the rest relaxed at each angle, atoms numbered as in the SMILES, hydrogens last, from a machine-learned potential, ±0.4 kJ/mol)

O1-N2-C4-F5 angle (degrees): relative energy (kJ/mol)
- 0: 2.3
- 60: 7.1
- 120: 2.2
- 180: 2.6
- 240: 7.1
- 300: 2.3